Geometry (computed, isolated molecules, Å, at the energy minimum)

35
C12H18F3NO
N 1.477 0.824 0.771
H 3.106 0.101 -2.581
C -1.833 1.617 1.144
H -2.680 -0.088 -0.979
C -1.045 0.823 0.079
C -0.504 1.837 1.896
H -2.372 2.497 0.804
C -0.548 -1.863 1.082
F -0.383 -0.951 -3.759
C -1.865 -1.548 0.382
H 1.477 -0.461 -0.946
H 1.557 1.712 0.289
H -2.230 -2.404 -0.184
H -2.515 0.980 1.706
H 4.790 0.667 -2.068
H -2.627 -1.298 1.124
H -0.672 -2.740 1.718
C -1.712 -0.373 -0.564
H -0.692 1.504 -0.697
F -1.390 0.820 -3.050
H 2.180 -1.116 0.535
H 4.141 0.489 0.280
H -0.504 1.796 2.983
H 0.202 -2.117 0.334
H 0.827 -0.890 2.466
O -0.873 -0.848 -1.663
H -0.866 -0.511 2.696
C 3.440 0.235 -0.507
C -1.273 -0.508 -2.885
H -0.020 2.759 1.571
F -2.466 -1.028 -3.208
C 3.799 0.343 -1.785
C 0.093 0.627 1.147
C 2.083 -0.210 -0.067
C -0.101 -0.676 1.934
SMILES: C=CCN[C@]12CCC[C@H](OC(F)(F)F)[C@H]1CC2

35
C12H18F3NO
C 1.090 0.910 -1.507
C -3.512 -0.853 1.521
C 0.792 -0.360 -0.741
H 2.710 -0.524 0.319
C 0.076 -0.248 0.628
C -4.168 -1.985 1.767
H -0.123 1.139 2.260
H 2.338 -1.990 -0.600
F 2.871 0.176 -4.432
H -0.478 2.408 0.108
H 0.222 -1.042 -1.377
C 1.907 -1.164 -0.042
O 2.169 0.658 -2.452
H 1.531 0.845 1.780
F 0.939 -0.580 -3.839
H 0.787 3.121 1.099
H 0.204 1.212 -2.068
H 1.245 -1.537 2.102
H -4.032 -0.001 1.099
H 2.515 1.849 -0.221
F 1.187 1.508 -4.259
H -1.909 0.137 2.497
H -3.660 -2.847 2.179
H -1.640 -1.584 2.227
N -1.372 -0.304 0.533
H -1.620 -0.991 -0.169
C 0.524 2.242 0.511
C 1.523 2.062 -0.627
H 1.607 2.961 -1.237
C 0.889 -1.500 1.074
C 0.521 1.000 1.392
C -2.050 -0.670 1.776
C 1.796 0.447 -3.711
H -5.227 -2.078 1.571
H 0.344 -2.416 0.843
SMILES: C=CCN[C@]12CCC[C@@H](OC(F)(F)F)[C@H]1CC2

35
C12H18F3NO
C 3.225 -0.195 1.271
H -1.672 -2.273 1.194
C -0.252 -0.976 0.103
C -0.058 -1.743 -1.189
C -1.125 1.104 -1.000
H -0.968 -2.310 -1.398
H -0.312 -1.777 2.229
C -0.842 0.436 -2.346
F -1.246 3.932 -0.941
H 3.575 0.564 0.580
H 3.432 -1.050 3.184
H 2.434 -1.603 -0.104
H 4.583 0.342 2.791
C 0.195 -0.701 -2.294
C -1.439 -0.014 -0.048
C 2.107 -1.059 0.784
N 0.969 -0.221 0.412
H 0.207 -1.193 -3.267
H -2.686 -0.062 1.826
H -2.253 -0.589 -0.500
H 1.184 -0.271 -2.139
F -2.068 2.957 0.784
H 0.765 -2.457 -1.153
O -2.271 1.975 -1.207
H -1.078 0.637 2.041
H -0.522 1.191 -3.064
C -2.238 3.124 -0.538
C -1.658 -0.091 1.476
H -1.799 0.043 -2.702
H 1.862 -1.806 1.551
H -0.278 1.703 -0.672
F -3.383 3.759 -0.727
C -0.952 -1.482 1.400
C 3.775 -0.304 2.479
H 0.787 0.410 1.183
SMILES: C=CCN[C@]12CCC[C@@H](OC(F)(F)F)[C@@H]1CC2

13
C5H5ClOS
C -0.536 -0.306 -0.029
H 1.062 0.058 2.364
C -0.511 0.695 -2.036
H -0.475 0.893 -3.092
Cl -0.656 3.313 -1.099
C -0.597 1.620 -1.050
C -0.466 -0.565 -1.362
H -0.390 -1.544 -1.801
H 1.794 -1.290 1.447
S -0.617 -1.346 1.350
C 0.987 -0.995 2.111
H 1.027 -1.589 3.021
O -0.624 1.055 0.175
SMILES: CSc1ccc(Cl)o1